Interaction energies (computed, gas phase, molecules kept rigid in the shapes that they have in contact, zero with the same shapes far apart, ±0.1 kcal/mol)

CN and CN(C)C, H···N:

distance (Å)	interaction energy (kcal/mol)
1.81	-1.6
2.01	-4.2
2.21	-4.8
2.41	-4.5
2.61	-3.9
2.91	-2.9
3.21	-2.1
3.71	-1.2
4.21	-0.7
5.21	-0.3
6.21	-0.1
8.21	0.0

CC#N and C1CCOC1, C···O:

distance (Å)	interaction energy (kcal/mol)
2.79	-3.2
2.99	-5.2
3.19	-5.6
3.39	-5.4
3.59	-4.8
3.89	-3.8
4.19	-2.9
4.69	-1.9
5.19	-1.3
6.19	-0.6
7.19	-0.4
9.19	-0.2

CC and C=C, C···C:

distance (Å)	interaction energy (kcal/mol)
3.31	-0.2
3.51	-1.0
3.71	-1.2
3.91	-1.1
4.11	-1.0
4.41	-0.7
4.71	-0.5
5.21	-0.3
5.71	-0.1
6.71	-0.1
7.71	0.0
9.71	0.0

C[S@@](=O)CO and Fc1ccccc1, O···C:

distance (Å)	interaction energy (kcal/mol)
2.96	-2.3
3.16	-4.3
3.36	-4.7
3.56	-4.5
3.76	-3.9
4.06	-3.1
4.36	-2.4
4.86	-1.5
5.36	-1.0
6.36	-0.5
7.36	-0.3
9.36	-0.1

[SH-] and N#Cc1ccccc1, S···C:

distance (Å)	interaction energy (kcal/mol)
3.14	-12.3
3.34	-14.7
3.54	-15.3
3.74	-14.9
3.94	-14.1
4.24	-12.5
4.54	-10.9
5.04	-8.7
5.54	-6.9
6.54	-4.5
7.54	-3.2
9.54	-2.0

CN and Oc1ccccc1, N···H:

distance (Å)	interaction energy (kcal/mol)
1.43	-3.8
1.63	-9.4
1.83	-10.6
2.03	-10.0
2.23	-8.7
2.53	-6.7
2.83	-5.0
3.33	-3.0
3.83	-1.9
4.83	-0.9
5.83	-0.4
7.83	-0.2